Bond dissociation enthalpy by substituent, calculated (isolated molecules, 298.15 K, machine-learned potential, ±2 kJ/mol)

substituent,molecule,product,bond dissociation enthalpy (kJ/mol)
propynyl,CC#CC(N)(C#N)CC(F)(F)F,CC#C[C](N)CC(F)(F)F + [C]#N,389.7
difluoromethyl,N#CC(N)(CC(F)(F)F)C(F)F,[C]#N + N[C](CC(F)(F)F)C(F)F,432.5
trimethylsilyl,C[Si](C)(C)C(N)(C#N)CC(F)(F)F,C[Si](C)(C)[C](N)CC(F)(F)F + [C]#N,438.6
bromo,N#CC(N)(Br)CC(F)(F)F,[C]#N + N[C](Br)CC(F)(F)F,439.8
H,N#CC(N)CC(F)(F)F,[C]#N + N[CH]CC(F)(F)F,451.8